Computed proton affinities of CC(=O)c1cc(-c2ccccc2)cc(F)n1 (gas phase, 298.15 K, machine-learned potential, ±0.03 eV):

| ion formed | atom | proton affinity (eV) |
| --- | --- | --- |
| CC(=O)c1cc(-c2ccccc2)cc(F)[nH+]1 | N | 9.479 |
| CC(=[OH+])c1cc(-c2ccccc2)cc(F)n1 | O | 9.031 |